# Computed bond strengths (gas phase, 298.15 K, some bonds left out, machine-learned potential, ±0.02 eV)

## NCN1CCCCC1

bond	radicals formed	bond dissociation enthalpy (eV)
C-N	[NH2] + [CH2]N1CCCCC1	3.473
C-N	[CH2]N + C1CC[N]CC1	3.317
N-H	[NH]CN1CCCCC1 + [H]	4.346
C-H	N[CH]N1CCCCC1 + [H]	3.997
C-H	NCN1C[CH]CCC1 + [H]	4.355
C-H	NCN1CC[CH]CC1 + [H]	4.295

## NN1CCC(Br)CC1

bond	radicals formed	bond dissociation enthalpy (eV)
N-N	[NH2] + BrC1CC[N]CC1	2.788
C-Br	NN1CC[CH]CC1 + [Br]	3.116
N-H	[NH]N1CCC(Br)CC1 + [H]	3.541
C-H	NN1[CH]CC(Br)CC1 + [H]	4.031
C-H	NN1C[CH]C(Br)CC1 + [H]	4.214
C-H	NN1CC[C](Br)CC1 + [H]	4.234

## NN1CCC(C=O)CC1

bond	radicals formed	bond dissociation enthalpy (eV)
N-N	[NH2] + O=CC1CC[N]CC1	2.808
C-C	NN1CC[CH]CC1 + [CH]=O	3.594
N-H	[NH]N1CCC(C=O)CC1 + [H]	3.563
C-H	NN1[CH]CC(C=O)CC1 + [H]	4.026
C-H	NN1C[CH]C(C=O)CC1 + [H]	4.351
C-H	NN1CC[C](C=O)CC1 + [H]	3.782
C-H	NN1CCC([C]=O)CC1 + [H]	3.873

## NN1CCC(F)CC1

bond	radicals formed	bond dissociation enthalpy (eV)
N-N	[NH2] + FC1CC[N]CC1	2.786
C-F	NN1CC[CH]CC1 + [F]	5.006
N-H	[NH]N1CCC(F)CC1 + [H]	3.546
C-H	NN1[CH]CC(F)CC1 + [H]	4.038
C-H	NN1C[CH]C(F)CC1 + [H]	4.393
C-H	NN1CC[C](F)CC1 + [H]	4.288

## NN1CCC(O)CC1

bond	radicals formed	bond dissociation enthalpy (eV)
N-N	[NH2] + OC1CC[N]CC1	2.781
C-O	NN1CC[CH]CC1 + [OH]	4.154
N-H	[NH]N1CCC(O)CC1 + [H]	3.537
C-H	NN1[CH]CC(O)CC1 + [H]	4.020
C-H	NN1C[CH]C(O)CC1 + [H]	4.372
C-H	NN1CC[C](O)CC1 + [H]	4.089
O-H	NN1CCC([O])CC1 + [H]	4.589

## NN1CCC(S)CC1

bond	radicals formed	bond dissociation enthalpy (eV)
N-N	[NH2] + SC1CC[N]CC1	2.742
C-S	NN1CC[CH]CC1 + [SH]	3.200
N-H	[NH]N1CCC(S)CC1 + [H]	3.488
C-H	NN1[CH]CC(S)CC1 + [H]	3.977
C-H	NN1C[CH]C(S)CC1 + [H]	4.277
C-H	NN1CC[C](S)CC1 + [H]	4.003
S-H	NN1CCC([S])CC1 + [H]	3.749

## OC1CCN(Br)CC1

bond	radicals formed	bond dissociation enthalpy (eV)
C-O	[OH] + BrN1CC[CH]CC1	4.149
Br-N	OC1CC[N]CC1 + [Br]	2.112
O-H	[O]C1CCN(Br)CC1 + [H]	4.609
C-H	O[C]1CCN(Br)CC1 + [H]	4.096
C-H	OC1[CH]CN(Br)CC1 + [H]	4.379

## OC1CCN(F)CC1

bond	radicals formed	bond dissociation enthalpy (eV)
C-O	[OH] + FN1CC[CH]CC1	4.147
F-N	OC1CC[N]CC1 + [F]	3.129
O-H	[O]C1CCN(F)CC1 + [H]	4.611
C-H	O[C]1CCN(F)CC1 + [H]	4.102
C-H	OC1[CH]CN(F)CC1 + [H]	4.380
C-H	OC1C[CH]N(F)CC1 + [H]	4.182